Computed electron affinities of radicals (gas phase, 298.15 K, from a machine-learned potential, ±0.5 kcal/mol)

| radical | anion | electron affinity (kcal/mol) |
| --- | --- | --- |
| COC(=O)[CH]C=CC(=O)O | COC(=O)[CH-]C=CC(=O)O | 57.7 |
| COC(=O)CC=CC([O])=O | COC(=O)CC=CC(=O)[O-] | 82.8 |